**Conformers (calculated, isolated molecules, atoms numbered as in the SMILES, hydrogens last, from a machine-learned potential, ±0.4 kJ/mol)**

C=C[C@H](S/C=C/CN)c1ccncc1:

conformer	shape	relative energy (kJ/mol)
1	C1-C2-C3-S4 -114°; C2-C3-S4-C5 61°; C3-S4-C5-C6 141°; C5-C6-C7-N8 120°; C6-C7-N8-H23 63°	0.00
2	C1-C2-C3-S4 -114°; C2-C3-S4-C5 60°; C3-S4-C5-C6 138°; C5-C6-C7-N8 8°; C6-C7-N8-H23 69°	1.09
3	C1-C2-C3-S4 -111°; C2-C3-S4-C5 -175°; C3-S4-C5-C6 -139°; C5-C6-C7-N8 -121°; C6-C7-N8-H23 52°	1.41
4	C1-C2-C3-S4 -114°; C2-C3-S4-C5 62°; C3-S4-C5-C6 -148°; C5-C6-C7-N8 -11°; C6-C7-N8-H23 174°	1.51
5	C1-C2-C3-S4 -116°; C2-C3-S4-C5 62°; C3-S4-C5-C6 -178°; C5-C6-C7-N8 -123°; C6-C7-N8-H23 65°	3.08

CC/C=N\CS:

conformer	shape	relative energy (kJ/mol)
1	C1-C2-C3-N4 -117°; C3-N4-C5-S6 79°; N4-C5-S6-H15 57°	0.00
2	C1-C2-C3-N4 -101°; C3-N4-C5-S6 -86°; N4-C5-S6-H15 -55°	1.54
3	C1-C2-C3-N4 -101°; C3-N4-C5-S6 -98°; N4-C5-S6-H15 67°	4.59
4	C1-C2-C3-N4 119°; C3-N4-C5-S6 -81°; N4-C5-S6-H15 -172°	6.85
5	C1-C2-C3-N4 -103°; C3-N4-C5-S6 -88°; N4-C5-S6-H15 -172°	8.04

CC#C/C=N\OC(=O)CCCO:

conformer	shape	relative energy (kJ/mol)
1	C4-N5-O6-C7 -179°; N5-O6-C7-O8 0°; O6-C7-C9-C10 -171°; C7-C9-C10-C11 81°; C9-C10-C11-O12 -50°; hydrogen bond O12-H···O8 2.22 Å	0.00
2	C4-N5-O6-C7 -178°; N5-O6-C7-O8 -177°; O6-C7-C9-C10 -87°; C7-C9-C10-C11 -48°; C9-C10-C11-O12 -52°; hydrogen bond O12-H···O8 2.20 Å	0.42
3	C4-N5-O6-C7 177°; N5-O6-C7-O8 1°; O6-C7-C9-C10 -166°; C7-C9-C10-C11 -68°; C9-C10-C11-O12 89°; hydrogen bond O12-H···O8 1.89 Å	1.67
4	C4-N5-O6-C7 180°; N5-O6-C7-O8 179°; O6-C7-C9-C10 -176°; C7-C9-C10-C11 -67°; C9-C10-C11-O12 92°; hydrogen bond O12-H···O8 1.91 Å	2.37
5	C4-N5-O6-C7 -177°; N5-O6-C7-O8 -1°; O6-C7-C9-C10 -104°; C7-C9-C10-C11 -67°; C9-C10-C11-O12 77°; hydrogen bond O12-H···O8 1.99 Å	2.87

NC1=CCC[C@H]1c1ccc(C(F)(F)F)cc1:

conformer	shape	relative energy (kJ/mol)
1	H17-N1-C2-C3 -147°; C5-C6-C7-C8 -113°; C9-C10-C11-F12 -91°	0.00
2	H17-N1-C2-C3 -148°; C5-C6-C7-C8 67°; C9-C10-C11-F12 -59°	3.08
3	H17-N1-C2-C3 24°; C5-C6-C7-C8 -101°; C9-C10-C11-F12 32°	4.19

CO[C@]1(NS(=O)(=O)[C@H]2COCO2)OC[C@@]2(Br)CC[C@@H](NN)[C@H]21:

conformer	shape	relative energy (kJ/mol)
1	C1-O2-C3-N4 60°; O2-C3-N4-S5 -97°; C3-N4-S5-O6 44°; N4-S5-C8-C9 -180°; C18-C19-N20-N21 -168°	0.00
2	C1-O2-C3-N4 76°; O2-C3-N4-S5 53°; C3-N4-S5-O6 41°; N4-S5-C8-C9 -174°; C18-C19-N20-N21 -75°	4.39
3	C1-O2-C3-N4 71°; O2-C3-N4-S5 61°; C3-N4-S5-O6 26°; N4-S5-C8-C9 -175°; C18-C19-N20-N21 -165°	6.25
4	C1-O2-C3-N4 68°; O2-C3-N4-S5 45°; C3-N4-S5-O6 -92°; N4-S5-C8-C9 -66°; C18-C19-N20-N21 -72°; hydrogen bond N21-H···O10 2.28 Å	16.59
5	C1-O2-C3-N4 -65°; O2-C3-N4-S5 -45°; C3-N4-S5-O6 60°; N4-S5-C8-C9 77°; C18-C19-N20-N21 -61°	20.64

C=C[C@H](S/C=C\NC(C)=O)c1ccc(C)cc1:

conformer	shape	relative energy (kJ/mol)
1	C1-C2-C3-S4 -7°; C2-C3-S4-C5 -69°; C3-S4-C5-C6 -93°; C5-C6-N7-C8 174°; C6-N7-C8-C9 -176°	0.00
2	C1-C2-C3-S4 -118°; C2-C3-S4-C5 -65°; C3-S4-C5-C6 -92°; C5-C6-N7-C8 173°; C6-N7-C8-C9 -179°	0.86
3	C1-C2-C3-S4 -110°; C2-C3-S4-C5 64°; C3-S4-C5-C6 114°; C5-C6-N7-C8 -178°; C6-N7-C8-C9 179°	7.60
4	C1-C2-C3-S4 -110°; C2-C3-S4-C5 64°; C3-S4-C5-C6 113°; C5-C6-N7-C8 -178°; C6-N7-C8-C9 177°	7.78
5	C1-C2-C3-S4 2°; C2-C3-S4-C5 179°; C3-S4-C5-C6 -114°; C5-C6-N7-C8 179°; C6-N7-C8-C9 -179°	11.47